# Isomers (computed, isolated molecules, 298.15 K, ±0.8 kJ/mol)

## C14H19BN2O6S

isomer,enthalpy above the lowest of these (kJ/mol)
NS(=O)(=O)[C@@H]1NCCC[C@@H]1/C=C/C(=O)Oc1ccccc1B(O)O,5
NS(=O)(=O)[C@@H]1NCCC[C@@H]1/C=C\C(=O)Oc1ccccc1B(O)O,2
NS(=O)(=O)[C@@H]1NCCC[C@H]1/C=C\C(=O)Oc1ccccc1B(O)O,1
NS(=O)(=O)[C@@H]1NCCC[C@H]1/C=C/C(=O)Oc1ccccc1B(O)O,0

## C9H16O

isomer,enthalpy above the lowest of these (kJ/mol)
C1CC[C@@H]2COCC[C@@H]2C1,8
C1CC[C@@H]2COCC[C@H]2C1,0

## C7H8O

isomer,enthalpy above the lowest of these (kJ/mol)
C#C[C@@H]1CC[C@@H]2O[C@H]12,3
C#C[C@@H]1CC[C@H]2O[C@@H]12,0

## C19H34N2O2

isomer,enthalpy above the lowest of these (kJ/mol)
CO[C@@]1(CNC2CCCC2)C[C@@H]2CO[C@H]2C[C@H]1CC[C@@H]1CCN1,39
CO[C@@]1(CNC2CCCC2)C[C@H]2CO[C@@H]2C[C@H]1CC[C@@H]1CCN1,39
CO[C@@]1(CNC2CCCC2)C[C@@H]2CO[C@H]2C[C@H]1CC[C@H]1CCN1,38
CO[C@@]1(CNC2CCCC2)C[C@@H]2CO[C@@H]2C[C@@H]1CC[C@@H]1CCN1,0

## C8H15NO

isomer,enthalpy above the lowest of these (kJ/mol)
CN(C)[C@@H]1CCC[C@@H]1C=O,3
CN(C)[C@@H]1CCC[C@H]1C=O,0

## C7H14

isomer,enthalpy above the lowest of these (kJ/mol)
CC/C=C\C(C)C,6
CC/C=C/C(C)C,0